**Conformers, computed (isolated molecules, atoms numbered as in the SMILES, hydrogens last, from a machine-learned potential, ±0.4 kJ/mol)**

N=C(CC(F)(F)F)OCC(N)=O:

| conformer | shape | ΔE (kJ/mol) |
| --- | --- | --- |
| 1 | N1-C2-C3-C4 -111°; C2-C3-C4-F5 55°; N1-C2-O8-C9 3°; C2-O8-C9-C10 166°; O8-C9-C10-N11 -12° | 0.00 |
| 2 | N1-C2-C3-C4 11°; C2-C3-C4-F5 179°; N1-C2-O8-C9 8°; C2-O8-C9-C10 -91°; O8-C9-C10-N11 58°; hydrogen bond N11-H···N1 2.11 Å | 1.03 |
| 3 | N1-C2-C3-C4 -74°; C2-C3-C4-F5 65°; N1-C2-O8-C9 9°; C2-O8-C9-C10 -91°; O8-C9-C10-N11 59°; hydrogen bond N11-H···N1 2.10 Å | 2.54 |
| 4 | N1-C2-C3-C4 97°; C2-C3-C4-F5 -62°; N1-C2-O8-C9 -2°; C2-O8-C9-C10 -74°; O8-C9-C10-N11 -26° | 5.47 |
| 5 | N1-C2-C3-C4 125°; C2-C3-C4-F5 -49°; N1-C2-O8-C9 -4°; C2-O8-C9-C10 -171°; O8-C9-C10-N11 11° | 5.53 |

C(#C[C@H]1CCSC1)c1cccc2ccccc12:

| conformer | shape | ΔE (kJ/mol) |
| --- | --- | --- |
| 1 | differs in other angles | 0.00 |
| 2 | differs in other angles | 0.21 |
| 3 | differs in other angles | 0.53 |

N#CCCC(=O)/C=C(/O)C1CCC1:

| conformer | shape | ΔE (kJ/mol) |
| --- | --- | --- |
| 1 | C2-C3-C4-C5 180°; C3-C4-C5-O6 -2°; C4-C5-C7-C8 -176°; C7-C8-O9-H19 -177°; C7-C8-C10-C11 -80° | 0.00 |
| 2 | C2-C3-C4-C5 -72°; C3-C4-C5-O6 -17°; C4-C5-C7-C8 171°; C7-C8-O9-H19 -2°; C7-C8-C10-C11 -158° | 1.78 |
| 3 | C2-C3-C4-C5 -71°; C3-C4-C5-O6 -12°; C4-C5-C7-C8 -174°; C7-C8-O9-H19 -175°; C7-C8-C10-C11 -83° | 2.62 |
| 4 | C2-C3-C4-C5 180°; C3-C4-C5-O6 -1°; C4-C5-C7-C8 172°; C7-C8-O9-H19 -2°; C7-C8-C10-C11 -168° | 3.91 |
| 5 | C2-C3-C4-C5 -179°; C3-C4-C5-O6 0°; C4-C5-C7-C8 -171°; C7-C8-O9-H19 -175°; C7-C8-C10-C11 -88° | 7.20 |

N#CCCC(=O)/C=C(\O)C1CCC1:

| conformer | shape | ΔE (kJ/mol) |
| --- | --- | --- |
| 1 | C2-C3-C4-C5 180°; C3-C4-C5-O6 0°; C4-C5-C7-C8 180°; C7-C8-O9-H19 0°; C7-C8-C10-C11 -128°; hydrogen bond O9-H···O6 1.66 Å | 0.00 |
| 2 | C2-C3-C4-C5 -180°; C3-C4-C5-O6 -3°; C4-C5-C7-C8 180°; C7-C8-O9-H19 0°; C7-C8-C10-C11 -12°; hydrogen bond O9-H···O6 1.67 Å | 2.56 |
| 3 | C2-C3-C4-C5 70°; C3-C4-C5-O6 26°; C4-C5-C7-C8 -178°; C7-C8-O9-H19 -1°; C7-C8-C10-C11 127°; hydrogen bond O9-H···O6 1.66 Å | 3.08 |
| 4 | C2-C3-C4-C5 -180°; C3-C4-C5-O6 0°; C4-C5-C7-C8 -180°; C7-C8-O9-H19 0°; C7-C8-C10-C11 -53°; hydrogen bond O9-H···O6 1.65 Å | 6.95 |
| 5 | C2-C3-C4-C5 -70°; C3-C4-C5-O6 -30°; C4-C5-C7-C8 178°; C7-C8-O9-H19 1°; C7-C8-C10-C11 -55°; hydrogen bond O9-H···O6 1.64 Å | 9.96 |

C=CCC(OC)(OC)c1ccco1:

| conformer | shape | ΔE (kJ/mol) |
| --- | --- | --- |
| 1 | C1-C2-C3-C4 8°; C2-C3-C4-O5 -54°; C3-C4-O5-C6 -52°; C3-C4-O7-C8 -174°; C3-C4-C9-C10 -127° | 0.00 |
| 2 | C1-C2-C3-C4 -124°; C2-C3-C4-O5 -67°; C3-C4-O5-C6 179°; C3-C4-O7-C8 57°; C3-C4-C9-C10 100° | 1.03 |
| 3 | C1-C2-C3-C4 120°; C2-C3-C4-O5 -180°; C3-C4-O5-C6 -175°; C3-C4-O7-C8 56°; C3-C4-C9-C10 -81° | 5.45 |
| 4 | C1-C2-C3-C4 115°; C2-C3-C4-O5 86°; C3-C4-O5-C6 -59°; C3-C4-O7-C8 -174°; C3-C4-C9-C10 -120° | 9.61 |
| 5 | C1-C2-C3-C4 -128°; C2-C3-C4-O5 61°; C3-C4-O5-C6 -177°; C3-C4-O7-C8 -52°; C3-C4-C9-C10 142° | 11.76 |

O=[N+]([O-])c1ccc([C@H](O)/C=C/[C@@H]2CO2)cc1:

| conformer | shape | ΔE (kJ/mol) |
| --- | --- | --- |
| 1 | O1-N2-C4-C5 -179°; C6-C7-C8-O9 -165°; C7-C8-O9-H20 -174°; C7-C8-C10-C11 -121°; C10-C11-C12-C13 -153° | 0.00 |
| 2 | O1-N2-C4-C5 -179°; C6-C7-C8-O9 13°; C7-C8-O9-H20 -171°; C7-C8-C10-C11 -121°; C10-C11-C12-C13 71° | 3.59 |
| 3 | O1-N2-C4-C5 1°; C6-C7-C8-O9 -128°; C7-C8-O9-H20 57°; C7-C8-C10-C11 121°; C10-C11-C12-C13 69° | 3.70 |
| 4 | O1-N2-C4-C5 -179°; C6-C7-C8-O9 39°; C7-C8-O9-H20 55°; C7-C8-C10-C11 -115°; C10-C11-C12-C13 69° | 6.87 |
| 5 | O1-N2-C4-C5 -179°; C6-C7-C8-O9 -148°; C7-C8-O9-H20 -163°; C7-C8-C10-C11 0°; C10-C11-C12-C13 69° | 8.39 |